Bond dissociation enthalpy by substituent, computed (isolated molecules, 298.15 K, ±0.5 kcal/mol):

substituent: molecule, product, bond dissociation enthalpy (kcal/mol)
hydroxymethyl: C=CCOC(=O)NCCO, C=C[CH]OC(=O)NCCO + [H], 83.0
nitro: C=CCOC(=O)NC[N+](=O)[O-], C=C[CH]OC(=O)NC[N+](=O)[O-] + [H], 84.0
acetamido: C=CCOC(=O)NCNC(C)=O, C=C[CH]OC(=O)NCNC(C)=O + [H], 83.0
vinyl: C=CCNC(=O)OCC=C, C=C[CH]OC(=O)NCC=C + [H], 82.6
ethynyl: C#CCNC(=O)OCC=C, C#CCNC(=O)O[CH]C=C + [H], 83.0